Conformers, computed (isolated molecules, atoms numbered as in the SMILES, hydrogens last, ±0.1 kcal/mol)

C=C[C@]1(C)CC[C@@H](CN)C[C@@]1(OC(F)(F)F)SCn1ncnn1:

conformer	shape	relative energy (kcal/mol)
1	C1-C2-C3-C4 -1°; C6-C7-C8-N9 -178°; C7-C8-N9-H37 -77°; C10-C11-O12-C13 70°; C11-O12-C13-F14 -51°; C2 on C3 equatorial; C4 on C3 axial; C8 on C7 equatorial; O12 on C11 axial; S17 on C11 equatorial	0.00
2	C1-C2-C3-C4 -4°; C6-C7-C8-N9 -178°; C7-C8-N9-H37 57°; C10-C11-O12-C13 78°; C11-O12-C13-F14 -42°; C2 on C3 equatorial; C4 on C3 axial; C8 on C7 equatorial; O12 on C11 axial; S17 on C11 equatorial	0.87
3	C1-C2-C3-C4 -2°; C6-C7-C8-N9 62°; C7-C8-N9-H37 -80°; C10-C11-O12-C13 60°; C11-O12-C13-F14 59°; C2 on C3 equatorial; C4 on C3 axial; C8 on C7 equatorial; O12 on C11 axial; S17 on C11 equatorial	1.77
4	C1-C2-C3-C4 12°; C6-C7-C8-N9 -62°; C7-C8-N9-H37 -70°; C10-C11-O12-C13 50°; C11-O12-C13-F14 55°; C2 on C3 equatorial; C4 on C3 axial; C8 on C7 equatorial; O12 on C11 axial; S17 on C11 equatorial	1.85
5	C1-C2-C3-C4 8°; C6-C7-C8-N9 -177°; C7-C8-N9-H37 -175°; C10-C11-O12-C13 47°; C11-O12-C13-F14 -71°; C2 on C3 equatorial; C4 on C3 axial; C8 on C7 equatorial; O12 on C11 axial; S17 on C11 equatorial	1.89

C=C/C=C/C=C\F:

conformer	shape	relative energy (kcal/mol)
1	C1-C2-C3-C4 180°; C3-C4-C5-C6 -180°	0.00
2	C1-C2-C3-C4 -28°; C3-C4-C5-C6 -180°	3.12
3	C1-C2-C3-C4 -33°; C3-C4-C5-C6 -3°	5.74

C=C/C=C\C=C/F:

conformer	shape	relative energy (kcal/mol)
1	C1-C2-C3-C4 180°; C3-C4-C5-C6 -180°	0.00
2	C1-C2-C3-C4 42°; C3-C4-C5-C6 -175°	2.98